Calculated bonds broken and formed (isolated molecules, 298.15 K, bond dissociation enthalpies in kJ/mol, from a machine-learned potential, ±2 kJ/mol)

CSc1ccc(N)s1 + hydrogen chloride (Cl) -> CSc1sc(N)cc1Cl + hydrogen ([H][H]): ΔH 66.3 kJ/mol
  broken: C-H in CSc1ccc(N)s1 483.3, Cl-H in hydrogen chloride (Cl) 431.1
  formed: C-Cl in CSc1sc(N)cc1Cl 412.7, H-H in hydrogen ([H][H]) 435.4

Cc1ccc(C(=O)O)s1 + hydrogen ([H][H]) -> formic acid (O=CO) + 2-methylthiophene (Cc1cccs1): ΔH -0.2 kJ/mol
  broken: C-C in Cc1ccc(C(=O)O)s1 468.0, H-H in hydrogen ([H][H]) 435.4
  formed: C-H in formic acid (O=CO) 411.6, C-H in 2-methylthiophene (Cc1cccs1) 492.0